Geometry (computed, isolated molecules, Å, at the energy minimum)

30
C10H13BBrNO3S
H 1.2106 -0.3211 2.0481
H 1.4053 -3.0483 -2.5778
C 0.9749 -0.5414 -0.0515
H -0.1439 3.1495 4.3563
C -1.5480 -0.5566 0.0590
C 0.0397 -0.9052 -2.4606
C -0.2959 -1.3831 -0.1995
H -2.4022 0.6550 1.6345
H 1.8539 1.0313 1.1381
Br 2.5032 -1.8155 0.1207
H -1.6605 0.2007 -0.7189
N -0.7370 3.1396 -0.0621
C -0.1820 1.6133 2.9347
C -1.4798 0.1166 1.4214
H -2.4104 -1.2202 0.0016
H -0.3570 3.6900 2.5990
H -1.3511 -0.6337 2.2069
C -0.2302 2.8875 3.3124
C 1.0183 0.3352 1.1980
O 0.9620 -0.8502 -4.8078
S 1.0835 0.3629 -1.5892
O 1.5471 -2.7062 -3.4663
H -0.8650 -0.3884 -2.7848
O -0.2561 -1.9154 -1.5082
B 0.8929 -1.5352 -3.6402
H -0.0537 0.8317 3.6758
H -0.2594 -2.2344 0.4808
C -0.5163 2.2194 0.6027
H 1.5477 -1.2699 -5.4416
C -0.2909 1.0920 1.5185

Structure: C=C[C@]1(C#N)CC[C@H]2O[C@H](B(O)O)S[C@@]2(Br)C1

39
C16H20FNSi
N 0.7774 1.2419 4.0695
H 3.1297 1.9246 -2.6029
C 0.0543 -0.4703 0.5499
H 3.6526 0.8844 -3.9307
H 0.5217 2.6418 -4.1207
C -0.0620 0.5424 3.6904
H -2.8214 -0.4387 6.2681
H -0.0435 -2.2139 3.5243
H 0.2197 -1.6194 -4.2277
C -1.1230 -0.3538 3.2047
C 0.3565 0.4285 -1.7012
H -1.2889 0.5170 5.8661
C 3.0702 0.9140 -3.0084
C 0.4953 1.6214 -4.5056
C -1.4309 1.2309 -0.2649
H -1.0770 1.9461 -2.2418
H -1.2886 -2.2743 2.2702
C 1.2461 -1.3084 -4.0299
F 0.9089 -2.6185 1.0692
H -0.5460 1.3588 -4.6975
H -2.1697 1.3179 2.3144
Si 1.2975 0.4195 -3.3236
H 1.5862 -1.0891 -0.7911
C -1.8562 0.3139 2.0278
H -2.2793 1.8859 -0.1095
H 3.5448 0.2406 -2.2932
C -2.1038 -0.6526 4.3108
H 1.6828 -2.0292 -3.3371
H 1.8036 -1.3663 -4.9663
C 0.7402 -0.4235 -0.6637
H 1.4524 -0.9883 2.0809
C -1.0474 0.3614 0.7564
H -2.8934 -1.3358 4.0170
C -2.0663 -0.1637 5.5469
H 1.0194 1.6160 -5.4625
C -0.4925 -1.6628 2.6995
C 0.5441 -1.3953 1.6310
H -2.7674 -0.2650 1.8522
C -0.7460 1.2620 -1.4709

Structure: C=C[C@]1(C#N)Cc2ccc([Si](C)(C)C)cc2[C@H](F)C1

21
C7H10ClN3
H 1.2029 -1.5724 -0.2499
H -1.9013 -1.5935 -2.9701
C -0.0588 0.4321 0.7630
C -2.2688 -0.7777 0.8706
H -2.6450 -1.9989 -1.3255
N -3.0811 -1.3552 1.4577
C -1.9728 -1.3881 -1.9129
C 1.8688 -0.7709 0.0651
H 2.2710 -1.0127 1.0549
Cl 0.0725 0.0825 2.5275
H 2.6913 -0.7008 -0.6431
C -1.2572 -0.4075 -1.3663
H 1.3614 2.5330 0.3801
H -0.5866 0.2075 -1.9486
H 2.7792 1.7170 -0.2941
N 1.1432 0.4887 0.0600
C 1.9669 1.6311 0.4242
N -1.0666 1.3831 0.3945
H 2.3910 1.5283 1.4291
C -1.2938 -0.0650 0.0753
H -1.6163 1.6394 1.2084

Structure: C=C[C@]1(C#N)N[C@]1(Cl)N(C)C

41
C17H23N
H -0.2912 0.2436 3.1058
H -1.5368 -1.2684 -0.1019
H 0.5403 -4.1987 -0.1637
C -0.6637 1.3037 -2.1576
H 0.9198 -2.5978 3.1843
C -2.1674 -0.4217 2.4882
H 0.3639 -2.7118 -1.0975
C 0.8554 -3.1570 -0.2331
H 2.2350 -3.1750 2.1597
C 0.0896 2.3174 -1.5608
C -0.9264 3.8427 -3.1132
H 2.5628 0.4146 1.0436
H 0.5110 4.4257 -1.6294
C 0.2887 1.5389 0.8511
C -0.6001 -0.1048 -1.6455
C 0.9281 -0.9450 0.9872
C 2.2189 -0.6075 1.0667
H -2.5540 -0.4550 3.4967
H 1.9310 -3.1392 -0.4139
C -0.9137 -0.0323 2.2593
C 1.1507 -3.1202 2.2565
H -1.0500 4.8428 -3.5087
N -1.6484 2.8858 -3.6965
H -2.0503 0.4018 -0.1411
C -0.0534 3.6076 -2.0573
C 0.5217 -2.4113 1.0586
H -0.5782 2.1859 1.0067
C -0.2088 0.0800 0.9201
H -2.8407 -0.7126 1.6947
C 1.0136 2.0036 -0.4221
H 2.9835 -1.3661 1.1685
H -2.0949 0.8795 -3.6958
H 0.9471 1.7031 1.7067
H -1.1658 -0.7459 -2.3229
H 1.7293 1.2462 -0.7453
C -1.5037 1.6494 -3.2119
H 0.7722 -4.1401 2.3310
H 0.4323 -0.4644 -1.6609
H -0.5585 -2.4498 1.2049
H 1.5869 2.9001 -0.1819
C -1.1756 -0.2476 -0.2292

Structure: C=C[C@]1(C(=C)C(C)C)CCc2ccncc2CC1

58
C19H34N2O3
C -0.7021 1.6686 -0.5095
N 1.6324 1.9696 0.0669
C -0.4779 -2.4090 1.6548
C 0.8835 -2.2131 2.3435
H 1.8300 -1.0598 0.7814
H 2.8984 -2.9644 -0.3649
C -0.7017 0.1921 1.6303
H -1.9014 2.8467 2.3925
H 0.5517 -2.4953 -0.9727
H -3.2095 -1.7456 1.9659
H 2.1825 2.8913 -2.2582
H -0.2245 -0.6739 -2.2439
H -0.1989 -4.4851 1.2140
C -0.9383 3.1920 -0.6553
H -1.3007 1.1344 -1.2369
H 0.8286 -1.4043 3.0741
H 2.3782 -4.0547 0.9099
H -0.0220 3.7102 -0.9548
H -1.1444 -3.4392 3.4762
H -1.3166 -3.6681 0.1253
H -1.1210 0.1282 2.6398
C -1.1535 2.6971 1.6150
H 0.3745 0.3029 1.7595
H 1.0937 -3.1254 2.9104
C -1.2926 1.3706 0.8868
H -0.7185 0.7597 -3.1516
H -3.4489 -2.7375 3.5048
H 2.2402 -0.8050 -1.4965
C 2.4481 0.1634 -1.9515
H -3.4662 3.2699 -0.4163
O -1.3613 3.6922 0.6206
C 0.1388 0.1659 -2.8352
H -0.1608 2.8070 2.0662
C 2.0111 -1.9823 1.3428
C -2.7868 -2.3919 2.7244
H -2.3563 1.1858 0.7266
C 1.1643 0.9837 -2.0532
H 2.9554 -1.8514 1.8739
H 1.6556 1.6315 1.0189
C -0.9606 -1.1361 0.9487
H 1.3830 2.9539 0.1011
C -1.5098 -2.7725 2.7005
N 0.6778 1.2066 -0.6636
H 0.5568 2.8685 -2.9730
H 2.8575 -0.0050 -2.9478
H -2.1209 4.6389 -1.6989
C -0.3665 -3.5645 0.6462
C 1.4616 2.2840 -2.8049
H 0.6146 -0.2218 -3.7357
C 0.7740 -3.3628 -0.3471
H 1.8887 2.0545 -3.7815
O -1.5956 -1.1961 -0.0819
H -1.7647 3.1807 -2.6380
H 3.1903 0.6819 -1.3500
O -3.2611 2.9549 -1.3010
C -2.0271 3.5503 -1.6473
H 0.8333 -4.2252 -1.0126
C 2.1059 -3.1467 0.3627

Structure: C=CC1(C(=O)C[C@H]2CO[C@H](CO)[C@H]2N(N)C(C)(C)C)CCCCC1

58
C19H34N2O3
H 2.0158 -3.9752 0.8462
O 2.2575 4.1454 -1.1536
H 0.3441 -0.8134 -0.4141
H 0.3486 4.7325 -0.5721
H -2.2219 3.9284 -0.9087
H 1.9187 -2.4300 0.0288
H -1.6827 3.7888 -3.4671
H -1.2934 -0.1399 -1.7551
C 0.9977 2.9558 0.4205
H -3.0874 3.0149 -2.7035
N -1.8964 3.0578 -0.5013
H 0.5765 2.5125 -3.5351
O -1.0697 -1.0794 2.2558
H -2.3942 0.1921 -3.0862
H -0.4455 -2.9380 -0.6410
H 2.2509 4.9148 -1.7227
C 1.8505 -2.1060 2.8137
H 1.4865 -1.7971 3.7891
H 1.9624 2.4971 0.6809
H 0.6709 -4.1563 -1.2251
H 3.8479 -1.6960 3.3131
C 0.2278 1.9756 -0.4767
C -1.9651 0.6092 -2.1743
H 0.6367 1.2793 2.5186
C -0.0726 -1.3149 1.6073
H 3.5739 -2.3351 1.6049
H -0.5200 -3.1866 3.4840
H -1.7008 -5.0033 2.2551
H 1.6257 4.9780 0.6477
H -1.3746 -5.1829 -0.2226
H 0.0727 -5.6431 0.6596
O 0.2016 3.0720 1.5924
H -1.5051 3.3343 0.3958
C 0.2284 -3.7392 -0.3194
C 0.4273 -0.3346 0.5656
H -2.4483 2.3785 -4.2132
C -0.0790 -3.6338 2.5940
C 3.1568 -2.0418 2.5580
N -0.7459 2.6653 -1.3180
H -1.8963 -3.4524 1.4621
C -0.0278 1.6154 -3.4032
H 0.5983 -4.4274 2.9225
C 1.2661 4.3234 -0.1495
C -1.2250 1.9081 -2.5017
C -1.1666 -4.2279 1.7048
H -1.0721 1.7622 2.5112
H 0.6088 0.8247 -3.0081
C 1.3289 -3.1693 0.5721
H -2.7710 0.7977 -1.4673
C 0.7689 -2.5780 1.8687
H 1.4977 -0.1744 0.7308
H -0.3850 1.2838 -4.3778
C -0.1625 1.7308 1.9192
C -0.5808 -4.7988 0.4191
C -2.1716 2.8353 -3.2637
C -0.3303 0.9811 0.5824
H -1.3848 0.7971 0.4015
H 0.9284 1.4832 -1.1441

Structure: C=CC1(C(=O)C[C@H]2CO[C@H](CO)[C@@H]2N(N)C(C)(C)C)CCCCC1